Computed reaction thermochemistry (isolated molecules, 298.15 K, ±0.6 kcal/mol)

| reaction | type | reaction enthalpy (kcal/mol) | Gibbs energy of reaction (kcal/mol) |
| --- | --- | --- | --- |
| CON1CCN=N1 + ClCl = ClCON1CCN=N1 + Cl | chlorination of a saturated carbon | -31.2 | -30.6 |